**Heats of reaction (computed, isolated molecules, 298.15 K, ±3 kJ/mol)**

reaction: type, heat of reaction (kJ/mol), ΔG (kJ/mol)
- CC(O)CC1NC(=O)C1CCO -> CC(=O)CC1NC(=O)C1CCO + [H][H]: reverse of the hydrogenation of the C=O bond, 53, 14
- CC(CC1NC(=O)C1CCO)=NO + O -> CC(=O)CC1NC(=O)C1CCO + NO: reverse of the oxime formation, 42, 35
- CC(C)=O + CC1NC(=O)C1CCO -> CC(=O)CC1NC(=O)C1CCO + C: reverse of the exchange of groups with methane, -16, -5
- CC(=O)CC1NC(=O)C1(Cl)CCO + Cl -> CC(=O)CC1NC(=O)C1CCO + ClCl: reverse of the chlorination of a saturated carbon, 125, 121
- CC(O)(O)CC1NC(=O)C1CCO -> CC(=O)CC1NC(=O)C1CCO + O: reverse of the hydration of the carbonyl group, 22, -31
- C=CC1C(=O)NC1CC(C)=O + O -> CC(=O)CC1NC(=O)C1CCO: reverse of the loss of water, -48, 3
- CC(O)(C#N)CC1NC(=O)C1CCO -> CC(=O)CC1NC(=O)C1CCO + C#N: reverse of the addition of hydrogen cyanide to the carbonyl group, 31, -21
- CN=C(C)CC1NC(=O)C1CCO + O -> CC(=O)CC1NC(=O)C1CCO + CN: reverse of the imine formation with methylamine, 5, -1
- CS(=O)CNS(=O)(=O)CS(C)(=O)=O + O -> CSCNS(=O)(=O)CS(C)(=O)=O + OO: reverse of the oxidation of the sulfur atom with hydrogen peroxide, 215, 205
- CSCNS(=O)(=O)CS(=O)(=O)CCl + Cl -> CSCNS(=O)(=O)CS(C)(=O)=O + ClCl: reverse of the chlorination of a saturated carbon, 94, 89
- CS(=O)(=O)CS(=O)(=O)NCSCCl + Cl -> CSCNS(=O)(=O)CS(C)(=O)=O + ClCl: reverse of the chlorination of a saturated carbon, 115, 109